## Calculated conformers (isolated molecules, atoms numbered as in the SMILES, hydrogens last, from a machine-learned potential, ±0.1 kcal/mol)

### C[C@@H](CO)c1cccs1

| conformer | shape | ΔE (kcal/mol) |
| --- | --- | --- |
| 1 | C1-C2-C3-O4 63°; C2-C3-O4-H16 59°; C1-C2-C5-C6 -29° | 0.00 |
| 2 | C1-C2-C3-O4 60°; C2-C3-O4-H16 66°; C1-C2-C5-C6 137° | 0.27 |
| 3 | C1-C2-C3-O4 -61°; C2-C3-O4-H16 179°; C1-C2-C5-C6 118° | 1.03 |
| 4 | C1-C2-C3-O4 -63°; C2-C3-O4-H16 73°; C1-C2-C5-C6 -19° | 1.43 |
| 5 | C1-C2-C3-O4 -172°; C2-C3-O4-H16 -170°; C1-C2-C5-C6 129° | 1.81 |

### CO[C@@](O)(C(N)=O)[C@H]1C[C@@H](CO)c2nonc21

| conformer | shape | ΔE (kcal/mol) |
| --- | --- | --- |
| 1 | C1-O2-C3-O4 -53°; O2-C3-O4-H21 131°; O2-C3-C5-N6 36°; C3-C5-N6-H22 3°; O2-C3-C8-C9 178°; hydrogen bond O4-H···O7 2.00 Å; hydrogen bond O12-H···O7 2.07 Å | 0.00 |
| 2 | C1-O2-C3-O4 -56°; O2-C3-O4-H21 123°; O2-C3-C5-N6 48°; C3-C5-N6-H22 -180°; O2-C3-C8-C9 -179°; hydrogen bond O4-H···O7 1.92 Å | 0.76 |
| 3 | C1-O2-C3-O4 -55°; O2-C3-O4-H21 125°; O2-C3-C5-N6 46°; C3-C5-N6-H22 -179°; O2-C3-C8-C9 180°; hydrogen bond O4-H···O7 1.94 Å | 1.51 |
| 4 | C1-O2-C3-O4 -65°; O2-C3-O4-H21 -76°; O2-C3-C5-N6 -125°; C3-C5-N6-H22 -10°; O2-C3-C8-C9 53°; hydrogen bond O4-H···O12 1.84 Å | 1.68 |
| 5 | C1-O2-C3-O4 -55°; O2-C3-O4-H21 125°; O2-C3-C5-N6 46°; C3-C5-N6-H22 -2°; O2-C3-C8-C9 -180°; hydrogen bond O4-H···O7 1.93 Å | 1.92 |

### N#CC[C@@H](O)/C=C/Oc1ccccc1

| conformer | shape | ΔE (kcal/mol) |
| --- | --- | --- |
| 1 | C2-C3-C4-O5 174°; C3-C4-O5-H18 171°; C3-C4-C6-C7 110°; C6-C7-O8-C9 145°; C7-O8-C9-C10 153° | 0.00 |
| 2 | C2-C3-C4-O5 178°; C3-C4-O5-H18 169°; C3-C4-C6-C7 121°; C6-C7-O8-C9 11°; C7-O8-C9-C10 69° | 0.59 |
| 3 | C2-C3-C4-O5 -63°; C3-C4-O5-H18 77°; C3-C4-C6-C7 3°; C6-C7-O8-C9 152°; C7-O8-C9-C10 155° | 0.92 |
| 4 | C2-C3-C4-O5 -60°; C3-C4-O5-H18 59°; C3-C4-C6-C7 -124°; C6-C7-O8-C9 -148°; C7-O8-C9-C10 33° | 1.54 |
| 5 | C2-C3-C4-O5 -59°; C3-C4-O5-H18 61°; C3-C4-C6-C7 -129°; C6-C7-O8-C9 157°; C7-O8-C9-C10 152° | 1.85 |

### CO/C(CBr)=N/CC(N)=O

| conformer | shape | ΔE (kcal/mol) |
| --- | --- | --- |
| 1 | C1-O2-C3-C4 -177°; O2-C3-C4-Br5 94°; C3-N6-C7-C8 178°; N6-C7-C8-N9 -2°; C7-C8-N9-H18 179° | 0.00 |
| 2 | C1-O2-C3-C4 -177°; O2-C3-C4-Br5 94°; C3-N6-C7-C8 -88°; N6-C7-C8-N9 -102°; C7-C8-N9-H18 172° | 1.96 |

### CO/C(CBr)=N\CC(N)=O

| conformer | shape | ΔE (kcal/mol) |
| --- | --- | --- |
| 1 | C1-O2-C3-C4 -12°; O2-C3-C4-Br5 -74°; C3-N6-C7-C8 -178°; N6-C7-C8-N9 -1°; C7-C8-N9-H18 -1° | 0.00 |
| 2 | C1-O2-C3-C4 -12°; O2-C3-C4-Br5 -76°; C3-N6-C7-C8 97°; N6-C7-C8-N9 5°; C7-C8-N9-H18 177° | 1.53 |

### O=[N+]([O-])c1ccc(CSSCCl)cc1

| conformer | shape | ΔE (kcal/mol) |
| --- | --- | --- |
| 1 | O1-N2-C4-C5 -179°; C6-C7-C8-S9 -75°; C7-C8-S9-S10 -57°; C8-S9-S10-C11 -89°; S9-S10-C11-Cl12 77° | 0.00 |
| 2 | O1-N2-C4-C5 179°; C6-C7-C8-S9 78°; C7-C8-S9-S10 60°; C8-S9-S10-C11 -92°; S9-S10-C11-Cl12 177° | 0.91 |
| 3 | O1-N2-C4-C5 -1°; C6-C7-C8-S9 96°; C7-C8-S9-S10 -60°; C8-S9-S10-C11 91°; S9-S10-C11-Cl12 -168° | 0.94 |
| 4 | O1-N2-C4-C5 0°; C6-C7-C8-S9 90°; C7-C8-S9-S10 177°; C8-S9-S10-C11 91°; S9-S10-C11-Cl12 -73° | 0.99 |
| 5 | O1-N2-C4-C5 -179°; C6-C7-C8-S9 117°; C7-C8-S9-S10 -69°; C8-S9-S10-C11 100°; S9-S10-C11-Cl12 -94° | 1.33 |